Effects of one substituent (calculated, isolated molecules, 298.15 K, ±0.5 kcal/mol)

Bond dissociation enthalpy:

substituent: molecule, product, bond dissociation enthalpy (kcal/mol)
2-furyl: OCC(Br)c1ccco1, OC[CH]c1ccco1 + [Br], 56.8
4-cyanophenyl: N#Cc1ccc(C(Br)CO)cc1, N#Cc1ccc([CH]CO)cc1 + [Br], 60.1
4-aminophenyl: Nc1ccc(C(Br)CO)cc1, Nc1ccc([CH]CO)cc1 + [Br], 61.3
hydroxy: OCC(O)Br, O[CH]CO + [Br], 70.2
H: OCCBr, [CH2]CO + [Br], 72.4

vinyl: C=CC(C)(C)CCC, C=C[C](C)CCC + [CH3], 72.7
carbamoyl: CCCC(C)(C)C(N)=O, CCC[C](C)C(N)=O + [CH3], 80.7
hydroxy: CCCC(C)(C)O, CCC[C](C)O + [CH3], 85.8
trifluoromethyl: CCCC(C)(C)C(F)(F)F, CCC[C](C)C(F)(F)F + [CH3], 88.1
acetoxy: CCCC(C)(C)OC(C)=O, CCC[C](C)OC(C)=O + [CH3], 88.4

Deprotonation enthalpy:

substituent: molecule, product, deprotonation enthalpy (kcal/mol)
hydroxy: O=C(OCBr)C(O)O, O=C(OCBr)C([O-])O, 346.6
carbamoyl: NC(=O)C(O)C(=O)OCBr, NC(=O)C([O-])C(=O)OCBr, 349.1
amino: NC(O)C(=O)OCBr, NC([O-])C(=O)OCBr, 357.1
dimethylamino: CN(C)C(O)C(=O)OCBr, CN(C)C([O-])C(=O)OCBr, 357.5
tert-butyl: CC(C)(C)C(O)C(=O)OCBr, CC(C)(C)C([O-])C(=O)OCBr, 359.4